## Computed proton affinities (isolated molecules, 298.15 K, ±0.6 kcal/mol)

### C#Cc1cccc(OCS(C)(=O)=O)c1

ion formed: atom; proton affinity (kcal/mol)
C#Cc1cccc(OCS(C)(=O)=[OH+])c1: O; 193.2
C#Cc1cccc([OH+]CS(C)(=O)=O)c1: O; 185.9

### C=CCOc1cccc(Br)c1

C=CC[OH+]c1cccc(Br)c1: O; 189.2